Tautomers (computed, isolated molecules, 298.15 K, from a machine-learned potential, ±0.5 kcal/mol):

tautomer A: tautomer B | ΔH (A to B) (kcal/mol) | ΔG (A to B) (kcal/mol)
CN(C)C1=CCC(=O)C=C1: CN(C)c1ccc(O)cc1 | -15.2 | -15.2
OC(Cl)=CCc1ccccc1: O=C(Cl)CCc1ccccc1 | -19.3 | -19.3